Tautomeric equilibria, calculated (isolated molecules, 298.15 K, machine-learned potential, ±1.7 kJ/mol)

tautomer A: tautomer B, ΔH (A to B) (kJ/mol), ΔG (A to B) (kJ/mol)
- ON=Cn1nnnc1F: O=NCn1nnnc1F, 56, 56